Computed positions (Å), relaxed positions (Å), forces (kJ/mol/Å, ±0.9) and work on the way back, half of force times distance (kJ/mol), distorted molecules. Atoms in the order of the SMILES, hydrogens last

## N#CC[C@H](O)[C@H]1CO1

Positions:
N1 -3.268 0.293 0.531
C2 -2.238 -0.099 0.894
C3 -0.744 -0.585 1.074
C4 -0.092 -0.876 -0.168
O5 1.228 -1.323 0.270
C6 0.288 0.349 -0.739
C7 1.357 1.484 -0.715
O8 1.421 0.444 -1.810
H9 -0.344 0.214 1.812
H10 -0.876 -1.414 1.656
H11 -0.586 -1.596 -0.820
H12 1.813 -1.202 -0.340
H13 -0.693 0.753 -1.350
H14 2.036 1.091 0.224
H15 1.111 2.486 -0.841

Relaxed positions:
N1 -3.234 0.321 0.571
C2 -2.187 -0.075 0.861
C3 -0.849 -0.570 1.175
C4 -0.032 -0.817 -0.089
O5 1.204 -1.334 0.337
C6 0.158 0.449 -0.892
C7 1.258 1.363 -0.603
O8 1.330 0.443 -1.707
H9 -0.332 0.155 1.804
H10 -0.932 -1.501 1.732
H11 -0.559 -1.543 -0.717
H12 1.801 -1.263 -0.417
H13 -0.730 0.836 -1.379
H14 1.931 1.136 0.214
H15 1.171 2.401 -0.890

Forces:
N1 24.3 -16.8 42.4
C2 184.4 -40.2 -85.8
C3 -437.6 350.0 297.9
C4 456.8 -119.6 82.9
O5 -566.6 -276.8 640.0
C6 -214.8 657.7 -778.0
C7 70.7 -726.9 336.6
O8 -129.0 129.5 266.7
H9 13.1 -119.7 -175.5
H10 4.4 -234.8 138.9
H11 -3.7 22.5 2.8
H12 506.0 115.2 -593.6
H13 213.3 -57.1 141.7
H14 -90.9 183.9 -251.6
H15 -30.4 133.1 -65.5

Work:
N1 1.0
C2 5.6
C3 40.6
C4 13.5
O5 29.8
C6 106.4
C7 59.3
O8 19.5
H9 4.3
H10 15.4
H11 0.7
H12 16.3
H13 -8.4
H14 10.2
H15 -5.0

Sum of the work: 309.3 kJ/mol. Energy above the relaxed shape: 321.2 kJ/mol

## C#CCC(=C)CO/C=C/c1ccc(F)cc1

Positions:
C1 1.295 -2.096 5.969
C2 1.171 -1.775 4.798
C3 1.012 -1.436 3.347
C4 0.099 -0.205 3.142
C5 -0.465 0.494 4.062
C6 0.083 0.260 1.701
O7 -0.363 -0.823 0.934
C8 -0.393 -0.728 -0.411
C9 -0.215 0.357 -1.070
C10 -0.335 0.642 -2.528
C11 -0.026 -0.556 -3.355
C12 -0.153 -0.373 -4.812
C13 -0.541 0.910 -5.283
F14 -0.558 0.947 -6.580
C15 -0.747 1.989 -4.497
C16 -0.584 1.806 -3.117
H17 1.507 -2.298 6.979
H18 0.528 -2.269 2.833
H19 1.923 -1.237 2.885
H20 -1.055 1.408 3.822
H21 -0.348 0.269 5.129
H22 -0.679 1.121 1.653
H23 1.058 0.571 1.458
H24 -0.678 -1.563 -0.947
H25 0.050 1.367 -0.508
H26 0.288 -1.433 -2.961
H27 0.048 -1.206 -5.406
H28 -1.078 2.938 -4.976
H29 -0.817 2.614 -2.446

Relaxed positions:
C1 1.326 -2.066 5.934
C2 1.178 -1.769 4.776
C3 0.994 -1.407 3.375
C4 0.147 -0.179 3.150
C5 -0.448 0.509 4.121
C6 0.045 0.257 1.722
O7 -0.361 -0.860 0.938
C8 -0.431 -0.655 -0.397
C9 -0.216 0.489 -1.058
C10 -0.299 0.597 -2.521
C11 -0.047 -0.485 -3.371
C12 -0.153 -0.358 -4.750
C13 -0.496 0.874 -5.278
F14 -0.588 1.005 -6.613
C15 -0.732 1.974 -4.477
C16 -0.630 1.825 -3.100
H17 1.464 -2.337 6.951
H18 0.543 -2.243 2.840
H19 1.973 -1.252 2.911
H20 -1.054 1.374 3.892
H21 -0.336 0.226 5.157
H22 -0.677 1.070 1.618
H23 1.017 0.604 1.354
H24 -0.708 -1.569 -0.904
H25 -0.001 1.403 -0.520
H26 0.257 -1.436 -2.956
H27 0.046 -1.188 -5.411
H28 -0.992 2.920 -4.928
H29 -0.819 2.677 -2.460

Forces:
C1 -4.7 60.3 -170.0
C2 23.8 -30.1 12.6
C3 -259.5 13.9 194.6
C4 197.2 -156.3 -228.2
C5 -151.0 209.2 249.1
C6 -279.2 66.2 138.2
O7 14.1 -127.7 -14.8
C8 -21.6 -11.7 162.8
C9 106.0 696.3 -97.2
C10 187.1 -620.5 28.5
C11 -195.5 541.3 -394.5
C12 -18.7 109.2 507.2
C13 120.2 -283.3 89.6
F14 -51.6 91.5 -227.2
C15 -40.0 106.5 -13.4
C16 -125.3 231.1 -14.7
H17 -5.1 -14.7 38.9
H18 19.2 -3.2 2.8
H19 165.7 19.6 -63.8
H20 46.7 -84.0 12.3
H21 -11.1 -2.7 -51.2
H22 123.1 -94.9 -24.9
H23 122.4 50.6 -78.3
H24 -55.6 -206.1 -29.0
H25 -59.2 -217.5 -78.7
H26 79.4 -237.7 112.3
H27 20.9 -77.3 -126.4
H28 46.2 -75.9 66.4
H29 6.0 47.7 -2.8

Work:
C1 3.8
C2 -0.1
C3 5.3
C4 1.8
C5 7.6
C6 6.7
O7 2.3
C8 1.1
C9 45.3
C10 17.4
C11 24.4
C12 16.5
C13 8.0
F14 7.2
C15 -1.2
C16 5.0
H17 -0.1
H18 0.1
H19 3.2
H20 1.9
H21 -0.7
H22 3.0
H23 2.4
H24 0.8
H25 -1.9
H26 -0.6
H27 -0.4
H28 4.3
H29 1.5

Sum of the work: 164.5 kJ/mol. Energy above the relaxed shape: 166.6 kJ/mol

## C=C/C=C(\C(=C)C)C(=O)C=O

Positions:
C1 -1.995 0.644 -2.579
C2 -1.319 0.804 -1.341
C3 -0.355 -0.235 -1.118
C4 0.248 -0.259 0.165
C5 0.347 0.761 1.014
C6 0.767 1.916 0.781
C7 -0.143 0.441 2.447
C8 1.328 -1.324 0.378
O9 2.043 -1.372 1.226
C10 1.352 -2.597 -0.553
O11 0.432 -3.175 -1.027
H12 -1.847 -0.146 -3.282
H13 -2.597 1.448 -2.836
H14 -1.482 1.620 -0.701
H15 -0.194 -1.124 -1.723
H16 0.832 2.760 1.589
H17 1.229 2.217 -0.083
H18 -0.132 1.308 3.260
H19 0.494 -0.458 2.800
H20 -1.234 0.024 2.364
H21 2.322 -3.230 -0.236

Relaxed positions:
C1 -1.946 0.723 -2.611
C2 -1.297 0.756 -1.439
C3 -0.351 -0.276 -1.067
C4 0.378 -0.298 0.074
C5 0.338 0.773 1.103
C6 0.730 2.014 0.805
C7 -0.157 0.385 2.466
C8 1.309 -1.409 0.336
O9 2.110 -1.397 1.256
C10 1.349 -2.690 -0.501
O11 0.442 -3.146 -1.149
H12 -1.769 -0.074 -3.323
H13 -2.660 1.486 -2.883
H14 -1.476 1.560 -0.738
H15 -0.250 -1.098 -1.762
H16 0.705 2.797 1.549
H17 1.095 2.267 -0.180
H18 -0.141 1.241 3.138
H19 0.464 -0.403 2.888
H20 -1.179 0.008 2.407
H21 2.309 -3.216 -0.371

Forces:
C1 170.0 107.2 336.9
C2 -91.3 -270.0 -532.2
C3 81.3 7.9 441.2
C4 127.2 -491.2 -636.7
C5 -279.6 -12.3 664.8
C6 187.1 672.3 195.7
C7 -92.6 -108.5 119.2
C8 -751.6 35.0 -796.9
O9 661.6 -23.1 757.9
C10 234.3 -149.9 230.2
O11 -108.5 -1.3 -101.3
H12 26.1 -40.2 0.1
H13 -139.8 101.9 -74.9
H14 -8.5 67.6 63.6
H15 -43.5 52.5 -30.9
H16 -29.9 -180.4 -130.7
H17 71.4 44.6 -224.2
H18 18.9 -171.2 -199.7
H19 -100.8 149.6 -18.0
H20 178.3 78.5 28.7
H21 -110.1 130.9 -92.9

Work:
C1 3.0
C2 31.6
C3 11.3
C4 46.8
C5 30.8
C6 31.8
C7 4.8
C8 22.4
O9 33.8
C10 12.6
O11 5.6
H12 -0.4
H13 8.1
H14 -3.2
H15 2.5
H16 1.2
H17 7.2
H18 17.8
H19 4.8
H20 4.9
H21 7.9

Sum of the work: 285.3 kJ/mol. Energy above the relaxed shape: 279.9 kJ/mol